**Conformers (computed, gas phase, atoms numbered as in the SMILES, hydrogens last, ±0.4 kJ/mol)**

CSC[N+](=O)[O-]

conformer	shape	relative energy (kJ/mol)
1	C1-S2-C3-N4 75°; S2-C3-N4-O5 -86°	0.00
2	C1-S2-C3-N4 179°; S2-C3-N4-O5 -91°	20.02

N#CC/N=C/OC(F)(F)F

conformer	shape	relative energy (kJ/mol)
1	C2-C3-N4-C5 -118°; N4-C5-O6-C7 1°; C5-O6-C7-F8 -62°	0.00
2	C2-C3-N4-C5 -118°; N4-C5-O6-C7 179°; C5-O6-C7-F8 -180°	2.73
3	C2-C3-N4-C5 -180°; N4-C5-O6-C7 0°; C5-O6-C7-F8 61°	8.46
4	C2-C3-N4-C5 -180°; N4-C5-O6-C7 179°; C5-O6-C7-F8 180°	11.03

NC1(Nc2cc3nsnc3cn2)CCCCCCC1

conformer	shape	relative energy (kJ/mol)
1	H20-N1-C2-N3 61°; N1-C2-N3-C4 69°; C2-N3-C4-C5 -30°	0.00
2	H20-N1-C2-N3 -178°; N1-C2-N3-C4 -69°; C2-N3-C4-C5 29°	3.59
3	H20-N1-C2-N3 -53°; N1-C2-N3-C4 -70°; C2-N3-C4-C5 -157°	3.73
4	H20-N1-C2-N3 -54°; N1-C2-N3-C4 72°; C2-N3-C4-C5 152°; hydrogen bond N1-H···N12 2.27 Å	4.21
5	H20-N1-C2-N3 64°; N1-C2-N3-C4 69°; C2-N3-C4-C5 -31°	7.62

CN(C)[C@H]1C=C(C2CC2)C1

conformer	shape	relative energy (kJ/mol)
1	C1-N2-C4-C5 -173°; C5-C6-C7-C8 -5°	0.00
2	C1-N2-C4-C5 67°; C5-C6-C7-C8 9°	0.26
3	C1-N2-C4-C5 -176°; C5-C6-C7-C8 -74°	1.57
4	C1-N2-C4-C5 -50°; C5-C6-C7-C8 77°	2.38
5	C1-N2-C4-C5 -42°; C5-C6-C7-C8 8°	4.54

C#C[C@]1([C@H](C)[C@H]2CCCOC2)CCC[C@@]2(C(=O)O)C[C@H](C)CC[C@H]21

conformer	shape	relative energy (kJ/mol)
1	C2-C3-C4-C5 58°; C3-C4-C6-C7 73°; C14-C15-C16-O17 -174°; C15-C16-O18-H45 176°; C2 on C3 axial; C4 on C3 equatorial; C16 on C15 axial; C19 on C15 equatorial; C23 on C24 axial; C4 on C6 equatorial; C14 on C15 axial; C16 on C15 equatorial; C21 on C20 equatorial; C3 on C24 equatorial	0.00
2	C2-C3-C4-C5 75°; C3-C4-C6-C7 103°; C14-C15-C16-O17 13°; C15-C16-O18-H45 -178°	26.32

C#C[C@]1([C@H](C)[C@@H]2CCCOC2)CCC[C@]2(C(=O)O)C[C@H](C)CC[C@@H]21

conformer	shape	relative energy (kJ/mol)
1	C2-C3-C4-C5 172°; C3-C4-C6-C7 -102°; C14-C15-C16-O17 -98°; C15-C16-O18-H45 -176°	0.00
2	C2-C3-C4-C5 -65°; C3-C4-C6-C7 -174°; C14-C15-C16-O17 144°; C15-C16-O18-H45 -176°	11.23
3	C2-C3-C4-C5 -166°; C3-C4-C6-C7 -151°; C14-C15-C16-O17 151°; C15-C16-O18-H45 -176°	11.25
4	C2-C3-C4-C5 163°; C3-C4-C6-C7 48°; C14-C15-C16-O17 103°; C15-C16-O18-H45 177°	19.19